One bond to hydrogen stretched or pressed: calculated positions (Å) and forces (eV/Å, ±0.009); atoms in the order of the SMILES, hydrogens last

molecule           bond    relaxed length (Å)  length (Å)  force on H, away from its neighbour (eV/Å)  energy above the relaxed shape (eV)
CC/C(CC(N)=O)=N\C  C9–H19  1.091               1.310       -3.833                                      0.517

## CC/C(CC(N)=O)=N\C

atom x y z Fx Fy Fz
C1 1.357 -0.796 -1.435 0.022 0.003 -0.038
C2 1.430 -0.696 0.091 0.000 0.007 0.005
C3 0.252 0.079 0.618 0.071 0.063 -0.017
C4 0.260 1.566 0.326 -0.014 -0.030 0.028
C5 -0.761 1.967 -0.733 -0.011 -0.019 0.036
N6 -2.044 1.681 -0.400 -0.001 0.023 -0.030
O7 -0.437 2.527 -1.763 0.004 0.014 -0.022
N8 -0.765 -0.393 1.225 0.012 -0.315 -0.070
C9 -0.836 -1.826 1.485 0.613 -1.564 -2.732
H10 2.234 -1.308 -1.829 -0.025 0.016 0.017
H11 1.305 0.192 -1.893 0.003 -0.019 0.010
H12 0.471 -1.351 -1.741 -0.002 -0.002 -0.001
H13 1.474 -1.688 0.535 -0.003 0.011 -0.003
H14 2.343 -0.169 0.377 -0.023 0.003 -0.002
H15 1.231 1.893 -0.033 0.012 0.005 -0.002
H16 0.021 2.100 1.246 -0.001 0.000 -0.007
H17 -2.199 1.017 0.343 -0.007 -0.006 0.001
H18 -2.741 1.807 -1.111 0.008 -0.009 0.017
H19 -0.599 -2.543 0.415 -0.726 2.029 3.171
H20 -1.833 -2.064 1.842 0.000 -0.107 -0.193
H21 -0.123 -2.116 2.258 0.069 -0.103 -0.167